Conformers of O=S(=O)(N[C@@H]1CCCCO1)C1CCCCC1, calculated (gas phase, atoms numbered as in the SMILES, hydrogens last, machine-learned potential, ±0.1 kcal/mol)

| conformer | shape | energy above the lowest (kcal/mol) |
| --- | --- | --- |
| 1 | O1-S2-N4-C5 171°; S2-N4-C5-C6 -145°; O1-S2-C11-C12 62°; N4 on C5 equatorial; S2 on C11 equatorial | 0.00 |
| 2 | O1-S2-N4-C5 155°; S2-N4-C5-C6 -133°; O1-S2-C11-C12 177°; N4 on C5 equatorial; S2 on C11 equatorial | 0.75 |
| 3 | O1-S2-N4-C5 -57°; S2-N4-C5-C6 49°; O1-S2-C11-C12 178°; N4 on C5 equatorial; S2 on C11 equatorial | 1.35 |
| 4 | O1-S2-N4-C5 11°; S2-N4-C5-C6 -84°; O1-S2-C11-C12 50°; N4 on C5 equatorial; S2 on C11 equatorial | 3.07 |
| 5 | O1-S2-N4-C5 12°; S2-N4-C5-C6 -85°; O1-S2-C11-C12 -73°; N4 on C5 equatorial; S2 on C11 equatorial | 3.27 |